Reaction thermochemistry (computed, isolated molecules, 298.15 K, ±2 to 4 kJ/mol):

{"reaction": "CON1CCC(C(C)=O)C1 + chlorine (ClCl) -> CON1CCC(Cl)(C(C)=O)C1 + hydrogen chloride (Cl)", "type": "chlorination of a saturated carbon", "heat_of_reaction_kj_per_mol": -122.3, "gibbs_energy_of_reaction_kj_per_mol": -117.4}
{"reaction": "CON1CCC(C(C)=O)C1 + methylamine (CN) -> CN=C(C)C1CCN(OC)C1 + water (O)", "type": "imine formation with methylamine", "heat_of_reaction_kj_per_mol": 0.7, "gibbs_energy_of_reaction_kj_per_mol": 5.0}
{"reaction": "COC(=O)CC(=O)CC(C)=O + methane (C) -> CCC(=O)CC(C)=O + methyl formate (COC=O)", "type": "exchange of groups with methane", "heat_of_reaction_kj_per_mol": 33.4, "gibbs_energy_of_reaction_kj_per_mol": 22.2}
{"reaction": "COC(=O)CC(=O)CC(C)=O + chlorine (ClCl) -> COC(=O)CC(=O)CC(=O)CCl + hydrogen chloride (Cl)", "type": "chlorination of a saturated carbon", "heat_of_reaction_kj_per_mol": -101.1, "gibbs_energy_of_reaction_kj_per_mol": -98.0}
{"reaction": "CS(=O)(=O)CC#CC(F)F + chlorine (ClCl) -> CS(=O)(=O)C(Cl)C#CC(F)F + hydrogen chloride (Cl)", "type": "chlorination of a saturated carbon", "heat_of_reaction_kj_per_mol": -90.5, "gibbs_energy_of_reaction_kj_per_mol": -87.9}
{"reaction": "CS(=O)(=O)CC#CC(F)F + methane (C) -> CC#CCS(C)(=O)=O + FCF", "type": "exchange of groups with methane", "heat_of_reaction_kj_per_mol": -4.1, "gibbs_energy_of_reaction_kj_per_mol": -13.8}
{"reaction": "CC(=O)NN1CCC(F)C1 + chlorine (ClCl) -> CC(=O)NN1CC(F)CC1Cl + hydrogen chloride (Cl)", "type": "chlorination of a saturated carbon", "heat_of_reaction_kj_per_mol": -143.2, "gibbs_energy_of_reaction_kj_per_mol": -141.5}
{"reaction": "CC(=O)NN1CCC(F)C1 + water (O) -> acetic acid (CC(=O)O) + NN1CCC(F)C1", "type": "hydrolysis of the C(=O)-N bond", "heat_of_reaction_kj_per_mol": 18.1, "gibbs_energy_of_reaction_kj_per_mol": 11.1}
{"reaction": "CC(=O)Oc1cccc2ccc([N+](=O)[O-])cc12 + chlorine (ClCl) -> O=C(CCl)Oc1cccc2ccc([N+](=O)[O-])cc12 + hydrogen chloride (Cl)", "type": "chlorination of a saturated carbon", "heat_of_reaction_kj_per_mol": -93.6, "gibbs_energy_of_reaction_kj_per_mol": -88.1}
{"reaction": "CC(=O)Oc1cccc2ccc([N+](=O)[O-])cc12 + nitric acid (O[N+](=O)[O-]) -> CC(=O)Oc1cc([N+](=O)[O-])cc2ccc([N+](=O)[O-])cc12 + water (O)", "type": "nitration of the aromatic ring with nitric acid", "heat_of_reaction_kj_per_mol": -118.9, "gibbs_energy_of_reaction_kj_per_mol": -112.6}
{"reaction": "O=S(=O)(CCO)NCCO -> C=CNS(=O)(=O)CCO + water (O)", "type": "loss of water", "heat_of_reaction_kj_per_mol": 32.7, "gibbs_energy_of_reaction_kj_per_mol": -21.0}
{"reaction": "O=S(=O)(CCO)NCCO + methane (C) -> ethanol (CCO) + CNS(=O)(=O)CCO", "type": "exchange of groups with methane", "heat_of_reaction_kj_per_mol": 24.1, "gibbs_energy_of_reaction_kj_per_mol": 7.0}
{"reaction": "COCOP(OC)OC + chlorine (ClCl) -> COP(OC)OCOCCl + hydrogen chloride (Cl)", "type": "chlorination of a saturated carbon", "heat_of_reaction_kj_per_mol": -127.6, "gibbs_energy_of_reaction_kj_per_mol": -122.1}
{"reaction": "COCOP(OC)OC + chlorine (ClCl) -> COCOP(OC)OCCl + hydrogen chloride (Cl)", "type": "chlorination of a saturated carbon", "heat_of_reaction_kj_per_mol": -126.1, "gibbs_energy_of_reaction_kj_per_mol": -121.5}
{"reaction": "CCSCN(C)C + chlorine (ClCl) -> CN(C)CSCCCl + hydrogen chloride (Cl)", "type": "chlorination of a saturated carbon", "heat_of_reaction_kj_per_mol": -123.1, "gibbs_energy_of_reaction_kj_per_mol": -120.7}
{"reaction": "CCSCN(C)C + methane (C) -> ethane (CC) + CSCN(C)C", "type": "exchange of groups with methane", "heat_of_reaction_kj_per_mol": 13.0, "gibbs_energy_of_reaction_kj_per_mol": 9.5}
{"reaction": "O=C(CCO)ON=Cc1ccc([N+](=O)[O-])cc1 -> C=CC(=O)ON=Cc1ccc([N+](=O)[O-])cc1 + water (O)", "type": "loss of water", "heat_of_reaction_kj_per_mol": 43.9, "gibbs_energy_of_reaction_kj_per_mol": -4.5}
{"reaction": "O=C(CCO)ON=Cc1ccc([N+](=O)[O-])cc1 + methane (C) -> CCC(=O)ON=Cc1ccc([N+](=O)[O-])cc1 + methanol (CO)", "type": "exchange of groups with methane", "heat_of_reaction_kj_per_mol": 29.8, "gibbs_energy_of_reaction_kj_per_mol": 17.8}
{"reaction": "C=CC(SC=CB(O)O)C1CCC1 + hydrogen ([H][H]) -> C=CC(CCCC)SC=CB(O)O", "type": "opening of the four-membered ring with hydrogen", "heat_of_reaction_kj_per_mol": -132.6, "gibbs_energy_of_reaction_kj_per_mol": -105.0}
{"reaction": "C=CC(SC=CB(O)O)C1CCC1 + chlorine (ClCl) -> C=CC(Cl)(SC=CB(O)O)C1CCC1 + hydrogen chloride (Cl)", "type": "chlorination of a saturated carbon", "heat_of_reaction_kj_per_mol": -112.4, "gibbs_energy_of_reaction_kj_per_mol": -108.9}
{"reaction": "COCSCCO + hydrogen peroxide (OO) -> COCS(=O)CCO + water (O)", "type": "oxidation of the sulfur atom with hydrogen peroxide", "heat_of_reaction_kj_per_mol": -200.9, "gibbs_energy_of_reaction_kj_per_mol": -196.5}
{"reaction": "COCSCCO + chlorine (ClCl) -> OCCSCOCCl + hydrogen chloride (Cl)", "type": "chlorination of a saturated carbon", "heat_of_reaction_kj_per_mol": -129.7, "gibbs_energy_of_reaction_kj_per_mol": -127.2}